Bond strengths (calculated, gas phase, 298.15 K, some bonds left out, from a machine-learned potential, ±2 kJ/mol)

C=COC(C=C)CC#N

bond: radicals formed; bond dissociation enthalpy (kJ/mol)
C-O: [CH]=C + C=CC([O])CC#N; 425.2
C-O: C=C[O] + C=C[CH]CC#N; 216.5
C-C: C=CO[CH]CC#N + [CH]=C; 410.7
C-C: C=C[CH]OC=C + [CH2]C#N; 276.4
C-C: [CH2]C(C=C)OC=C + [C]#N; 506.1
C-H: [CH]=COC(C=C)CC#N + [H]; 470.3
C-H: C=[C]OC(C=C)CC#N + [H]; 457.0
C-H: C=CO[C](C=C)CC#N + [H]; 350.5
C-H: C=[C]C(CC#N)OC=C + [H]; 457.0
C-H: [CH]=CC(CC#N)OC=C + [H]; 465.6
C-H: C=COC([CH]C#N)C=C + [H]; 392.6

CC(=O)NCCN=O

C-C: [CH3] + O=[C]NCCN=O; 372.7
C-N: C[C]=O + [NH]CCN=O; 410.2
C-N: CC([NH])=O + [CH2]CN=O; 399.6
C-C: [CH2]NC(C)=O + [CH2]N=O; 230.1
C-N: [CH2]CNC(C)=O + [N]=O; 174.3
C-H: [CH2]C(=O)NCCN=O + [H]; 416.0
N-H: CC(=O)[N]CCN=O + [H]; 451.1
C-H: CC(=O)NC[CH]N=O + [H]; 295.0

CCC=CCBr

C-C: [CH3] + [CH2]C=CCBr; 311.0
C-C: [CH2]C + [CH]=CCBr; 424.4
C-C: [CH]=CCC + [CH2]Br; 425.6
C-Br: [CH2]C=CCC + [Br]; 237.2
C-H: [CH2]CC=CCBr + [H]; 425.6
C-H: C[CH]C=CCBr + [H]; 349.0
C-H: CC[C]=CCBr + [H]; 454.1
C-H: CCC=[C]CBr + [H]; 449.1
C-H: CCC=C[CH]Br + [H]; 358.8

C=CCNS(=O)(=O)CC

C-C: [CH]=C + [CH2]NS(=O)(=O)CC; 400.3
C-N: [CH2]C=C + CCS([NH])(=O)=O; 307.6
N-S: C=CC[NH] + CC[S](=O)=O; 314.4
C-S: C=CCN[S](=O)=O + [CH2]C; 312.3
C-C: [CH2]S(=O)(=O)NCC=C + [CH3]; 389.2
C-H: [CH]=CCNS(=O)(=O)CC + [H]; 465.1
C-H: C=[C]CNS(=O)(=O)CC + [H]; 459.6
C-H: C=C[CH]NS(=O)(=O)CC + [H]; 336.6
N-H: C=CC[N]S(=O)(=O)CC + [H]; 419.9
C-H: C=CCNS(=O)(=O)[CH]C + [H]; 419.8
C-H: [CH2]CS(=O)(=O)NCC=C + [H]; 426.7